Conformers (computed, gas phase, atoms numbered as in the SMILES, hydrogens last, ±0.1 kcal/mol)

**CC(=O)[C@@H]1[C@H](C)[C@@H]1/C(COC(F)F)=N/O**

conformer,shape,ΔE (kcal/mol)
1,C1-C2-C4-C5 -133°; C5-C7-C8-C9 -134°; C7-C8-C9-O10 0°; C8-C9-O10-C11 148°; C9-O10-C11-F12 -169°,0.00
2,C1-C2-C4-C5 -141°; C5-C7-C8-C9 -134°; C7-C8-C9-O10 -6°; C8-C9-O10-C11 179°; C9-O10-C11-F12 -73°,0.90
3,C1-C2-C4-C5 -149°; C5-C7-C8-C9 -155°; C7-C8-C9-O10 71°; C8-C9-O10-C11 84°; C9-O10-C11-F12 -173°,2.11
4,C1-C2-C4-C5 173°; C5-C7-C8-C9 75°; C7-C8-C9-O10 6°; C8-C9-O10-C11 102°; C9-O10-C11-F12 62°,2.25
5,C1-C2-C4-C5 175°; C5-C7-C8-C9 76°; C7-C8-C9-O10 5°; C8-C9-O10-C11 -171°; C9-O10-C11-F12 -70°,3.44

**CC(=O)[C@@H]1[C@H](C(=O)O)c2c(P(C)C)cc3nncnc3c2N[C@@H]1C**

conformer,shape,ΔE (kcal/mol)
1,C1-C2-C4-C5 -53°; C4-C5-C6-O7 -135°; C5-C6-O8-H30 179°; C9-C10-P11-C12 -121°,0.00
2,C1-C2-C4-C5 -51°; C4-C5-C6-O7 42°; C5-C6-O8-H30 -177°; C9-C10-P11-C12 132°,0.26
3,C1-C2-C4-C5 -51°; C4-C5-C6-O7 51°; C5-C6-O8-H30 -177°; C9-C10-P11-C12 87°,0.63
4,C1-C2-C4-C5 58°; C4-C5-C6-O7 -101°; C5-C6-O8-H30 -175°; C9-C10-P11-C12 134°,1.14